Enthalpies of isomers of C12H16O4, computed (gas phase, 298.15 K, machine-learned potential, ±0.3 kcal/mol):

isomer                               ΔH relative to the lowest isomer listed (kcal/mol)
CC(=O)O[C@@H](O)[C@H](O)CCc1ccccc1   0.0
CC(=O)O[C@@H](O)[C@@H](O)CCc1ccccc1  0.4